Conformers, calculated (gas phase, atoms numbered as in the SMILES, hydrogens last, machine-learned potential, ±0.1 kcal/mol):

FC(F)(F)O[C@@]1(/C=N\c2cc(C#CCl)ncn2)CS1:

conformer: shape, relative energy (kcal/mol)
1: F1-C2-O5-C6 80°; C2-O5-C6-C7 79°; O5-C6-C7-N8 32°; C7-N8-C9-C10 -122°, 0.00
2: F1-C2-O5-C6 -77°; C2-O5-C6-C7 -85°; O5-C6-C7-N8 -25°; C7-N8-C9-C10 122°, 0.50
3: F1-C2-O5-C6 -41°; C2-O5-C6-C7 79°; O5-C6-C7-N8 102°; C7-N8-C9-C10 132°, 2.16

FC(F)(F)O[C@@]1(Cl)Cc2ncoc21:

1: F1-C2-O5-C6 35°; C2-O5-C6-Cl7 68°, 0.00
2: F1-C2-O5-C6 74°; C2-O5-C6-Cl7 94°, 0.04
3: F1-C2-O5-C6 -33°; C2-O5-C6-Cl7 -59°, 0.75
4: F1-C2-O5-C6 -63°; C2-O5-C6-Cl7 153°, 0.97
5: F1-C2-O5-C6 155°; C2-O5-C6-Cl7 -88°, 1.25

FC(F)(F)O[C@@]1(F)CC[C@@H]2NCN[C@H]3CCCC[C@H]3[C@H]2C1:

1: F1-C2-O5-C6 -76°; C2-O5-C6-F7 -78°; O5 on C6 equatorial; F7 on C6 axial; N11 on C10 equatorial; C19 on C20 equatorial; N13 on C14 axial; C20 on C19 equatorial, 0.00
2: F1-C2-O5-C6 78°; C2-O5-C6-F7 77°; O5 on C6 equatorial; F7 on C6 axial; N11 on C10 equatorial; C19 on C20 equatorial; N13 on C14 axial; C20 on C19 equatorial, 0.08
3: F1-C2-O5-C6 45°; C2-O5-C6-F7 37°; O5 on C6 equatorial; F7 on C6 axial; N11 on C10 equatorial; C19 on C20 equatorial; N13 on C14 axial; C20 on C19 equatorial, 1.16
4: F1-C2-O5-C6 169°; C2-O5-C6-F7 153°; O5 on C6 equatorial; F7 on C6 axial; N11 on C10 equatorial; C19 on C20 equatorial; N13 on C14 axial; C20 on C19 equatorial, 2.21
5: F1-C2-O5-C6 169°; C2-O5-C6-F7 154°; O5 on C6 equatorial; F7 on C6 axial; N11 on C10 equatorial; C19 on C20 equatorial; N13 on C14 axial; C20 on C19 equatorial, 2.22

FC(F)(F)O[C@@]1(F)CCNCO1:

1: F1-C2-O5-C6 80°; C2-O5-C6-F7 77°; O5 on C6 equatorial; F7 on C6 axial, 0.00
2: F1-C2-O5-C6 163°; C2-O5-C6-F7 41°; O5 on C6 equatorial; F7 on C6 axial, 0.82
3: F1-C2-O5-C6 -79°; C2-O5-C6-F7 43°; O5 on C6 axial; F7 on C6 equatorial, 0.95
4: F1-C2-O5-C6 162°; C2-O5-C6-F7 -73°; O5 on C6 axial; F7 on C6 equatorial, 1.23
5: F1-C2-O5-C6 -165°; C2-O5-C6-F7 -34°; O5 on C6 axial; F7 on C6 equatorial, 1.97

FC(F)(F)O[C@@]1(F)NCCCS1:

1: F1-C2-O5-C6 165°; C2-O5-C6-F7 34°; O5 on C6 equatorial; F7 on C6 axial, 0.00
2: F1-C2-O5-C6 -48°; C2-O5-C6-F7 -158°; O5 on C6 equatorial; F7 on C6 axial, 0.25
3: F1-C2-O5-C6 -75°; C2-O5-C6-F7 31°; O5 on C6 equatorial; F7 on C6 axial, 0.68
4: F1-C2-O5-C6 45°; C2-O5-C6-F7 161°; O5 on C6 equatorial; F7 on C6 axial, 1.20
5: F1-C2-O5-C6 -165°; C2-O5-C6-F7 -165°, 1.30

FC(F)(F)O[C@@]1(F)Sc2c(noc2Cl)[C@@]1(F)C(F)(F)F:

1: F1-C2-O5-C6 -89°; C2-O5-C6-F7 -76°; C10-C15-C17-F18 47°, 0.00
2: F1-C2-O5-C6 -44°; C2-O5-C6-F7 -50°; C10-C15-C17-F18 -174°, 0.46
3: F1-C2-O5-C6 44°; C2-O5-C6-F7 30°; C10-C15-C17-F18 -178°, 1.30